Electron affinities of radicals, calculated (isolated molecules, 298.15 K, ±0.5 kcal/mol)

radical	anion	electron affinity (kcal/mol)
CS(=O)[C](O)C(O)C=O	CS(=O)[C-](O)C(O)C=O	40.6
C[CH]S(=O)(=O)NCCC	C[CH-]S(=O)(=O)NCCC	43.3
CS(=O)C(O)[C](O)C=O	CS(=O)C(O)[C-](O)C=O	50.4
[CH2]S(=O)C(O)C(O)C=O	[CH2-]S(=O)C(O)C(O)C=O	55.1
CCC[N]S(=O)(=O)CC	CCC[N-]S(=O)(=O)CC	66.5
CS(=O)C(O)C([O])C=O	CS(=O)C(O)C([O-])C=O	80.8